# Isomers (computed, gas phase, 298.15 K)

## C14H8ClN5O3 (±1.4 kJ/mol)

| isomer | enthalpy above the lowest of these (kJ/mol) |
| --- | --- |
| O=C(Oc1ccccc1)c1oc(/N=N/c2cnccn2)nc1Cl | 0.0 |
| O=C(Oc1ccccc1)c1oc(/N=N\c2cnccn2)nc1Cl | 28.1 |

## C10H10N4OS (±3 kJ/mol)

| isomer | enthalpy above the lowest of these (kJ/mol) |
| --- | --- |
| CC(=O)NNC(=S)Nc1ccc(C#N)cc1 | 0.0 |
| CSc1ccccc1NC(=O)c1cnn[nH]1 | 5.6 |
| CS[C@@H](C(=O)c1ncccn1)n1ccnc1 | 43.2 |
| CCO/C(=N/c1ccccc1)c1nnsn1 | 93.6 |
| N[C@@H](CC(=O)c1cccs1)c1nccnn1 | 95.2 |
| CSc1ccc(/N=N/c2cnon2)c(C)c1 | 311.3 |